Deprotonation enthalpies (calculated, gas phase, 298.15 K, ±0.5 kcal/mol)

O=CCC=NCC(=O)O:

ion formed	atom	deprotonation enthalpy (kcal/mol)
O=C[CH-]C=NCC(=O)O	C	324.4
O=CCC=NCC(=O)[O-]	O	335.8
O=CCC=N[CH-]C(=O)O	C	342.7

O=CCC=NCC1CC1:

ion formed	atom	deprotonation enthalpy (kcal/mol)
O=C[CH-]C=NCC1CC1	C	341.3